Geometry, calculated (isolated molecules, Å, at the energy minimum)

CC/C=C/[C@@H](O)S, C5H10OS:

Rotational constants (GHz): 4.085, 0.944, 0.861

17
CC/C=C/[C@@H](O)S
O -1.16 -0.50 2.29
C 0.03 -1.14 1.90
H -0.28 0.11 -2.60
H -1.62 -1.10 2.88
C 0.67 1.31 -1.07
H 1.62 -0.77 0.44
H 1.67 0.92 -1.25
H -0.90 -2.67 0.36
C -0.19 1.16 -2.32
H 0.78 2.37 -0.84
S -0.22 -2.90 1.49
C 0.65 -0.41 0.75
H -1.19 1.55 -2.15
H -0.91 0.95 0.44
C 0.07 0.61 0.11
H 0.24 1.70 -3.16
H 0.74 -1.18 2.73

CCOCNC(C)=O, C5H11NO2:

Rotational constants (GHz): 3.712, 1.082, 0.998

19
CCOCNC(C)=O
C -2.94 -0.25 -0.62
C 1.71 0.63 0.10
H 0.71 -2.48 0.21
H 0.81 -1.36 -1.19
H -1.03 0.69 -0.28
C 2.30 1.59 1.10
H 3.16 2.09 0.65
H 1.56 2.35 1.33
H -1.11 -0.25 -1.78
C 0.47 -1.48 -0.15
N 1.19 -0.51 0.63
H -3.37 0.60 -1.14
O 1.69 0.87 -1.10
C -1.43 -0.22 -0.73
H -3.24 -0.22 0.43
H 1.17 -0.61 1.63
H 2.61 1.10 2.02
O -0.92 -1.37 -0.05
H -3.33 -1.17 -1.06

C=CCNC(=O)C[N+](=O)[O-], C5H8N2O3:

Rotational constants (GHz): 2.050, 0.754, 0.611

18
C=CCNC(=O)C[N+](=O)[O-]
H -3.13 0.22 -0.37
C 1.05 -0.46 -0.98
H 1.05 -1.47 -1.39
H -2.70 1.93 -0.07
H -0.48 -0.76 0.49
H 2.96 -2.24 -0.18
C -2.38 0.90 0.03
O -2.07 -0.56 1.80
O -2.40 1.54 2.26
H 1.10 0.25 -1.80
O -0.91 1.43 -1.73
N -0.22 -0.20 -0.31
C 2.20 -0.28 -0.04
C -1.08 0.74 -0.75
N -2.28 0.61 1.48
H 3.89 -1.09 0.92
C 3.06 -1.26 0.25
H 2.31 0.70 0.41

CN(C)CSC(=O)CB(O)O, C5H12BNO3S:

Rotational constants (GHz): 1.276, 0.707, 0.585

23
CN(C)CSC(=O)CB(O)O
C 1.84 1.16 0.54
H -1.36 1.93 0.12
H 0.30 -0.87 0.37
O 0.49 -1.82 0.18
O 0.12 -3.70 -1.16
S -0.42 0.93 -1.81
H 2.17 2.20 0.71
H -2.17 -2.31 -1.76
H 2.37 0.51 1.23
H -1.04 1.22 2.24
C -1.56 -0.36 -1.21
C -1.27 -1.70 -1.76
H 0.11 2.78 -0.42
N 0.41 1.01 0.74
H 2.10 0.88 -0.48
H 0.58 0.77 2.80
H 0.26 2.44 2.32
C 0.03 1.39 2.10
H -0.88 -1.64 -2.78
O -2.35 -0.13 -0.34
C -0.34 1.80 -0.23
H 0.79 -4.06 -0.57
B -0.16 -2.41 -0.85

O=C[C@@H]1CC[C@@H](OC(F)(F)F)[C@@H]1C(=O)Oc1ccccc1, C14H13F3O4:

Rotational constants (GHz): 0.527, 0.190, 0.156

34
O=C[C@@H]1CC[C@@H](OC(F)(F)F)[C@@H]1C(=O)Oc1ccccc1
F 1.06 -0.42 3.31
O -1.29 -0.21 -0.15
H 1.77 3.71 -0.78
C -0.01 -0.40 0.26
C 0.56 0.92 0.72
H 2.98 1.55 -0.77
C 1.58 2.99 0.02
C 2.26 0.18 3.29
C -3.41 -3.36 -1.84
H -0.58 2.63 -0.06
H -0.54 -1.58 -2.28
C 2.07 0.86 1.03
F 3.16 -0.77 3.02
H 0.07 2.51 -2.40
O 2.31 1.20 2.42
H -1.84 -3.44 -3.30
C -3.88 -2.73 -0.69
H 0.04 1.16 1.65
H 1.43 3.55 0.94
H 2.48 -0.12 0.82
C -1.96 -1.30 -0.70
C 2.70 1.97 0.20
H -3.49 -1.19 0.78
C -1.47 -1.92 -1.85
O 0.54 -1.46 0.30
H -3.97 -4.17 -2.28
C -3.15 -1.69 -0.11
F 2.50 0.66 4.49
H 3.59 2.36 0.68
C 0.35 2.10 -0.25
O 0.79 0.66 -2.12
C 0.39 1.72 -1.70
C -2.21 -2.95 -2.41
H -4.81 -3.04 -0.24

O=C[C@@H]1CC[C@H](OC(F)(F)F)[C@@H]1C(=O)Oc1ccccc1, C14H13F3O4:

Rotational constants (GHz): 0.388, 0.259, 0.176

34
O=C[C@@H]1CC[C@H](OC(F)(F)F)[C@@H]1C(=O)Oc1ccccc1
C -1.31 0.14 -1.82
F 0.82 3.84 0.13
C 1.63 2.88 0.52
H -3.81 2.30 -2.45
C -3.06 -0.96 -3.01
H -3.47 -1.85 -3.47
O -0.85 -0.87 0.60
C -3.78 0.23 -3.03
H -1.58 2.21 -1.35
H 2.95 -1.64 1.37
C 1.86 -1.59 1.30
H 1.46 -3.77 1.37
H 1.40 0.65 3.67
F 2.57 3.42 1.31
C 1.43 -2.89 0.69
C -3.26 1.38 -2.44
H -1.24 -1.93 -2.36
C -2.01 1.33 -1.82
C 1.00 0.17 2.78
C 0.07 -0.43 -0.03
H 2.16 -0.20 -0.38
H 0.37 -1.90 2.86
F 2.27 2.40 -0.56
C 1.29 -1.34 2.72
H 1.99 -1.65 3.48
O 1.09 -3.02 -0.46
C 1.50 -0.36 0.46
H 2.67 0.99 1.67
O -0.03 0.12 -1.26
H -0.07 0.36 2.75
H -4.75 0.27 -3.50
C 1.61 0.75 1.52
C -1.82 -1.01 -2.40
O 0.91 1.95 1.15